Effects of one substituent, computed (isolated molecules, 298.15 K, machine-learned potential, ±0.5 kcal/mol)

**Bond dissociation enthalpy**

substituent: molecule; product; bond dissociation enthalpy (kcal/mol)
isopropyl: Cc1cccc(CCC(C)C)c1; Cc1[c]ccc(CCC(C)C)c1 + [H]; 112.8
mercapto: Cc1cccc(CCS)c1; Cc1[c]ccc(CCS)c1 + [H]; 112.8
ethynyl: C#CCCc1cccc(C)c1; C#CCCc1cc[c]c(C)c1 + [H]; 112.8
bromo: Cc1cccc(CCBr)c1; Cc1[c]ccc(CCBr)c1 + [H]; 112.9
trifluoromethyl: Cc1cccc(CCC(F)(F)F)c1; Cc1[c]ccc(CCC(F)(F)F)c1 + [H]; 112.9

vinyl: C=CCOC(=O)C(O)C=C; C=CCO[C]=O + C=C[CH]O; 74.5
carboxy: C=CCOC(=O)C(O)C(=O)O; C=CCO[C]=O + O=C(O)[CH]O; 75.0
methylsulfonyl: C=CCOC(=O)C(O)S(C)(=O)=O; C=CCO[C]=O + CS(=O)(=O)[CH]O; 84.9
tert-butyl: C=CCOC(=O)C(O)C(C)(C)C; C=CCO[C]=O + CC(C)(C)[CH]O; 90.3
H: C=CCOC(=O)CO; C=CCO[C]=O + [CH2]O; 90.8

**Proton affinity**

substituent: molecule; product; proton affinity (kcal/mol)
fluoro: O=[N+]([O-])c1cccc(F)n1; O=[N+]([O-])c1cccc(F)[nH+]1; 198.5
hydroxy: O=[N+]([O-])c1cccc(O)n1; O=[N+]([O-])c1cccc(O)[nH+]1; 205.1
H: O=[N+]([O-])c1ccccn1 (2-nitropyridine); O=[N+]([O-])c1cccc[nH+]1; 208.5
amino: Nc1cccc([N+](=O)[O-])n1; Nc1cccc([N+](=O)[O-])[nH+]1; 214.7
dimethylamino: CN(C)c1cccc([N+](=O)[O-])n1; CN(C)c1cccc([N+](=O)[O-])[nH+]1; 221.6